**Reaction thermochemistry, calculated (isolated molecules, 298.15 K, machine-learned potential, ±0.7 kcal/mol)**

reaction: type | ΔH (kcal/mol) | ΔG (kcal/mol) | log10 K
- CSC(O)CC1CC1C ⇌ CSC=CC1CC1C + O (water): reverse of the addition of water to the C=C bond | 10.1 | -1.3 | 0.9
- COC(=O)c1cc(Cl)c(OC(C)=O)cn1 + Cl (hydrogen chloride) ⇌ COC(=O)c1ccc(OC(C)=O)cn1 + ClCl (chlorine): reverse of the chlorination of the aromatic ring | 27.7 | 27.1 | -19.9
- Fc1ccc(N2CCC(Br)C2Br)cc1 ⇌ Fc1ccc(N2C=CCC2)cc1 + BrBr (bromine): reverse of the addition of bromine to the C=C bond | 32.7 | 20.8 | -15.2
- CCC1CC1 (ethylcyclopropane) + COC=NCC1CC1 ⇌ COC(CC1CC1)=NCC1CC1 + C (methane): reverse of the exchange of groups with methane | -6.1 | -3.3 | 2.4
- CS(=O)c1ccc2cc(-c3ccccc3)oc2c1 + O (water) ⇌ CSc1ccc2cc(-c3ccccc3)oc2c1 + OO (hydrogen peroxide): reverse of the oxidation of the sulfur atom with hydrogen peroxide | 51.2 | 49.7 | -36.5
- CCc1cc(Cl)c(C(C)(C)C)o1 + Cl (hydrogen chloride) ⇌ CCc1ccc(C(C)(C)C)o1 + ClCl (chlorine): reverse of the chlorination of the aromatic ring | 25.3 | 24.7 | -18.1